Conformers of O=C(O)c1cccc(/C=C/CC2CC2)c1, calculated (isolated molecules, atoms numbered as in the SMILES, hydrogens last, machine-learned potential, ±0.1 kcal/mol):

conformer: shape | relative energy (kcal/mol)
1: O1-C2-O3-H16 0°; O1-C2-C4-C5 180°; C7-C8-C9-C10 169°; C9-C10-C11-C12 -122°; C10-C11-C12-C13 -152° | 0.00
2: O1-C2-O3-H16 0°; O1-C2-C4-C5 1°; C7-C8-C9-C10 -168°; C9-C10-C11-C12 121°; C10-C11-C12-C13 82° | 0.07